Heats of reaction, computed (gas phase, 298.15 K, ±0.5 kcal/mol):

{"reaction": "CC(C)(S)CCO + C → CC + CC(S)CCO", "type": "exchange of groups with methane", "heat_of_reaction_kcal_per_mol": 4.7, "gibbs_energy_of_reaction_kcal_per_mol": 3.4, "log10_k": -2.5}
{"reaction": "CC(C)(S)CCO → C=CC(C)(C)S + O", "type": "loss of water", "heat_of_reaction_kcal_per_mol": 8.8, "gibbs_energy_of_reaction_kcal_per_mol": -2.6, "log10_k": 1.9}
{"reaction": "CC(C)(S)CCl + O → CC(C)(S)CO + Cl", "type": "exchange of chlorine for hydroxyl", "heat_of_reaction_kcal_per_mol": 4.6, "gibbs_energy_of_reaction_kcal_per_mol": 5.4, "log10_k": -3.9}
{"reaction": "CC(C)(S)CCl + ClCl → CC(C)(S)C(Cl)Cl + Cl", "type": "chlorination of a saturated carbon", "heat_of_reaction_kcal_per_mol": -26.2, "gibbs_energy_of_reaction_kcal_per_mol": -25.3, "log10_k": 18.5}
{"reaction": "CC(C)(S)CN + C → CC(C)S + CCN", "type": "exchange of groups with methane", "heat_of_reaction_kcal_per_mol": 6.4, "gibbs_energy_of_reaction_kcal_per_mol": 3.7, "log10_k": -2.7}
{"reaction": "CC(C)(S)CN + ClCl → CC(S)(CN)CCl + Cl", "type": "chlorination of a saturated carbon", "heat_of_reaction_kcal_per_mol": -29.5, "gibbs_energy_of_reaction_kcal_per_mol": -29.1, "log10_k": 21.3}
{"reaction": "CC(C)(S)CO + C → CC + CC(S)CO", "type": "exchange of groups with methane", "heat_of_reaction_kcal_per_mol": 5.5, "gibbs_energy_of_reaction_kcal_per_mol": 4.2, "log10_k": -3.1}
{"reaction": "CC(C)(S)CO + ClCl → CC(C)(S)C(O)Cl + Cl", "type": "chlorination of a saturated carbon", "heat_of_reaction_kcal_per_mol": -34.2, "gibbs_energy_of_reaction_kcal_per_mol": -33.2, "log10_k": 24.3}
{"reaction": "CC(C)(S)C[N+](=O)[O-] + ClCl → CC(C)(S)C(Cl)[N+](=O)[O-] + Cl", "type": "chlorination of a saturated carbon", "heat_of_reaction_kcal_per_mol": -24.5, "gibbs_energy_of_reaction_kcal_per_mol": -23.6, "log10_k": 17.3}
{"reaction": "CC(C)(S)C[N+](=O)[O-] + ClCl → CC(S)(CCl)C[N+](=O)[O-] + Cl", "type": "chlorination of a saturated carbon", "heat_of_reaction_kcal_per_mol": -27.9, "gibbs_energy_of_reaction_kcal_per_mol": -27.1, "log10_k": 19.9}
{"reaction": "CC(C)C(C)(C)CCN + ClCl → CC(C)C(C)(C)CC(N)Cl + Cl", "type": "chlorination of a saturated carbon", "heat_of_reaction_kcal_per_mol": -35.4, "gibbs_energy_of_reaction_kcal_per_mol": -34.5, "log10_k": 25.3}
{"reaction": "CC(C)C(C)(C)CCN + C → CC(C)C(C)C + CCCN", "type": "exchange of groups with methane", "heat_of_reaction_kcal_per_mol": 2.4, "gibbs_energy_of_reaction_kcal_per_mol": -0.2, "log10_k": 0.1}
{"reaction": "CC(C)C(C)(C)CCO + ClCl → CC(C)C(C)(C)C(Cl)CO + Cl", "type": "chlorination of a saturated carbon", "heat_of_reaction_kcal_per_mol": -31.9, "gibbs_energy_of_reaction_kcal_per_mol": -30.8, "log10_k": 22.6}
{"reaction": "CC(C)C(C)(C)CCO → C=CC(C)(C)C(C)C + O", "type": "loss of water", "heat_of_reaction_kcal_per_mol": 6.6, "gibbs_energy_of_reaction_kcal_per_mol": -4.4, "log10_k": 3.3}
{"reaction": "CC(C)CC(C)(C)C=O + ClCl → CC(C)(Cl)CC(C)(C)C=O + Cl", "type": "chlorination of a saturated carbon", "heat_of_reaction_kcal_per_mol": -31.2, "gibbs_energy_of_reaction_kcal_per_mol": -29.9, "log10_k": 21.9}
{"reaction": "CC(C)CC(C)(C)C=O + [H][H] → CC(C)CC(C)(C)CO", "type": "hydrogenation of the C=O bond", "heat_of_reaction_kcal_per_mol": -14.7, "gibbs_energy_of_reaction_kcal_per_mol": -6.1, "log10_k": 4.5}